## Computed bond dissociation enthalpy by substituent (gas phase, 298.15 K, ±1.8 kJ/mol)

substituent      molecule            product                      bond dissociation enthalpy (kJ/mol)
vinyl            C#CCCCC=C           C#CCC[CH]C=C + [H]           362
phenyl           C#CCCCc1ccccc1      C#CCC[CH]c1ccccc1 + [H]      372
ethynyl          C#CCCCC#C           C#C[CH]CCC#C + [H]           375
formyl           C#CCCCC=O           C#CCC[CH]C=O + [H]           383
amino            C#CCCCN             C#CCC[CH]N + [H]             384
dimethylamino    C#CCCCN(C)C         C#CCC[CH]N(C)C + [H]         386
acetyl           C#CCCCC(C)=O        C#CCC[CH]C(C)=O + [H]        388
acetamido        C#CCCCNC(C)=O       C#CCC[CH]NC(C)=O + [H]       389
methylthio       C#CCCCSC            C#CCC[CH]SC + [H]            389
cyano            C#CCCCC#N           C#CCC[CH]C#N + [H]           392
hydroxy          C#CCCCO             C#CCC[CH]O + [H]             394
mercapto         C#CCCCS             C#CCC[CH]S + [H]             396
methoxycarbonyl  C#CCCCC(=O)OC       C#CCC[CH]C(=O)OC + [H]       397
carboxy          C#CCCCC(=O)O        C#CCC[CH]C(=O)O + [H]        398
carbamoyl        C#CCCCC(N)=O        C#CCC[CH]C(N)=O + [H]        398
methoxy          C#CCCCOC            C#CCC[CH]OC + [H]            399
nitro            C#CCCC[N+](=O)[O-]  C#CCC[CH][N+](=O)[O-] + [H]  406
cyclopropyl      C#CCCCC1CC1         C#CCC[CH]C1CC1 + [H]         408
phosphonooxy     C#CCCCOP(=O)(O)O    C#CCC[CH]OP(=O)(O)O + [H]    410
chloro           C#CCCCCl            C#CCC[CH]Cl + [H]            411
acetoxy          C#CCCCOC(C)=O       C#CCC[CH]OC(C)=O + [H]       412
sulfooxy         C#CCCCOS(=O)(=O)O   C#CCC[CH]OS(=O)(=O)O + [H]   413
methyl           C#CCCCC             C#CCC[CH]C + [H]             413
ethyl            C#CCCCCC            C#CCC[CH]CC + [H]            415
aminomethyl      C#CCCCCN            C#CCC[CH]CN + [H]            416
isopropyl        C#CCCCC(C)C         C#CCC[CH]C(C)C + [H]         416
bromo            C#CCCCBr            C#CCC[CH]Br + [H]            416
benzyl           C#CCCCCc1ccccc1     C#CCC[CH]Cc1ccccc1 + [H]     416
tert-butyl       C#CCCCC(C)(C)C      C#CCC[CH]C(C)(C)C + [H]      417
hydroxymethyl    C#CCCCCO            C#CCC[CH]CO + [H]            418
fluoro           C#CCCCF             C#CCC[CH]F + [H]             419
methylsulfonyl   C#CCCCS(C)(=O)=O    C#CCC[CH]S(C)(=O)=O + [H]    419
H                C#CCCC              C#CCC[CH2] + [H]             425
trifluoromethyl  C#CCCCC(F)(F)F      C#CCC[CH]C(F)(F)F + [H]      428

substituent      molecule                 product                          bond dissociation enthalpy (kJ/mol)
aminomethyl      CP(C)(=O)CC(O)CCN        [CH2]P(C)(C)=O + NCC[CH]O        361
bromo            CP(C)(=O)CC(O)CBr        [CH2]P(C)(C)=O + O[CH]CBr        365
methoxycarbonyl  COC(=O)CC(O)CP(C)(C)=O   COC(=O)C[CH]O + [CH2]P(C)(C)=O   374
carboxy          CP(C)(=O)CC(O)CC(=O)O    [CH2]P(C)(C)=O + O=C(O)C[CH]O    375
methoxy          COCC(O)CP(C)(C)=O        COC[CH]O + [CH2]P(C)(C)=O        376
vinyl            C=CCC(O)CP(C)(C)=O       C=CC[CH]O + [CH2]P(C)(C)=O       377
H                CC(O)CP(C)(C)=O          C[CH]O + [CH2]P(C)(C)=O          378
trifluoromethyl  CP(C)(=O)CC(O)CC(F)(F)F  [CH2]P(C)(C)=O + O[CH]CC(F)(F)F  379

substituent      molecule              product                       bond dissociation enthalpy (kJ/mol)
propynyl         CC#CNC(=O)NOC         CC#C[N]C(=O)NOC + [H]         377
4-aminophenyl    CONC(=O)Nc1ccc(N)cc1  CONC(=O)[N]c1ccc(N)cc1 + [H]  379
bromo            CONC(=O)NBr           CONC(=O)[N]Br + [H]           402
methylsulfonyl   CONC(=O)NS(C)(=O)=O   CONC(=O)[N]S(C)(=O)=O + [H]   466
H                CONC(N)=O             CONC([NH])=O + [H]            469
trifluoromethyl  CONC(=O)NC(F)(F)F     CONC(=O)[N]C(F)(F)F + [H]     474